Calculated conformers of CO[C@@](O)(C[C@H]1CO1)c1ccc(N)cc1 (gas phase, atoms numbered as in the SMILES, hydrogens last, from a machine-learned potential, ±0.1 kcal/mol)

| conformer | shape | ΔE (kcal/mol) |
| --- | --- | --- |
| 1 | C1-O2-C3-O4 56°; O2-C3-O4-H19 78°; O2-C3-C5-C6 -55°; C3-C5-C6-C7 -131°; O2-C3-C9-C10 138°; hydrogen bond O4-H···O8 1.95 Å | 0.00 |
| 2 | C1-O2-C3-O4 -61°; O2-C3-O4-H19 -68°; O2-C3-C5-C6 55°; C3-C5-C6-C7 92°; O2-C3-C9-C10 164° | 2.83 |
| 3 | C1-O2-C3-O4 53°; O2-C3-O4-H19 -86°; O2-C3-C5-C6 58°; C3-C5-C6-C7 92°; O2-C3-C9-C10 160° | 3.61 |
| 4 | C1-O2-C3-O4 -64°; O2-C3-O4-H19 -63°; O2-C3-C5-C6 170°; C3-C5-C6-C7 87°; O2-C3-C9-C10 -36° | 3.87 |
| 5 | C1-O2-C3-O4 54°; O2-C3-O4-H19 -86°; O2-C3-C5-C6 -62°; C3-C5-C6-C7 98°; O2-C3-C9-C10 155° | 4.36 |